Tautomeric equilibria, calculated (isolated molecules, 298.15 K, from a machine-learned potential, ±0.016 eV)

tautomer A: tautomer B; ΔH (A to B) (eV); ΔG (A to B) (eV)
- CC1CC(Br)=C(O)O1: CC1CC(Br)C(=O)O1; -1.029; -1.006